Bond dissociation enthalpies (calculated, gas phase, 298.15 K, ±0.02 eV)

C#Cc1ccc(O)cn1

| bond | radicals formed | bond dissociation enthalpy (eV) |
| --- | --- | --- |
| O-H | C#Cc1ccc([O])cn1 + hydrogen atom ([H]) | 3.761 |
| C-H | C#Cc1ccc(O)[c]n1 + hydrogen atom ([H]) | 4.600 |
| C-O | C#Cc1cc[c]cn1 + hydroxyl radical ([OH]) | 4.850 |
| C-H | C#Cc1c[c]c(O)cn1 + hydrogen atom ([H]) | 4.918 |
| C-H | C#Cc1[c]cc(O)cn1 + hydrogen atom ([H]) | 4.928 |
| C-H | [C]#Cc1ccc(O)cn1 + hydrogen atom ([H]) | 5.714 |
| C-C | [C]#C + Oc1cc[c]nc1 | 5.825 |

COC(=O)C1CCN(C)C(=O)C1

| bond | radicals formed | bond dissociation enthalpy (eV) |
| --- | --- | --- |
| C-O | methyl radical ([CH3]) + CN1CCC(C([O])=O)CC1=O | 3.835 |
| C-H | COC(=O)[C]1CCN(C)C(=O)C1 + hydrogen atom ([H]) | 3.942 |
| C-H | COC(=O)C1C[CH]N(C)C(=O)C1 + hydrogen atom ([H]) | 3.944 |
| C-C | CO[C]=O + CN1CC[CH]CC1=O | 3.998 |
| C-N | COC(=O)C1CC[N]C(=O)C1 + methyl radical ([CH3]) | 4.008 |
| C-H | [CH2]N1CCC(C(=O)OC)CC1=O + hydrogen atom ([H]) | 4.077 |
| C-H | COC(=O)C1[CH]C(=O)N(C)CC1 + hydrogen atom ([H]) | 4.102 |
| C-H | [CH2]OC(=O)C1CCN(C)C(=O)C1 + hydrogen atom ([H]) | 4.319 |
| C-H | COC(=O)C1[CH]CN(C)C(=O)C1 + hydrogen atom ([H]) | 4.344 |
| C-O | methoxy radical (C[O]) + CN1CCC([C]=O)CC1=O | 4.372 |

[N-]=[N+]=CC1CO1

| bond | radicals formed | bond dissociation enthalpy (eV) |
| --- | --- | --- |
| C-H | [N-]=[N+]=C[C]1CO1 + hydrogen atom ([H]) | 3.586 |
| C-C | [CH]=[N+]=[N-] + [CH]1CO1 | 4.024 |
| C-H | [N-]=[N+]=[C]C1CO1 + hydrogen atom ([H]) | 4.204 |
| C-H | [N-]=[N+]=CC1[CH]O1 + hydrogen atom ([H]) | 4.436 |

Nc1cccc(N)c1CO

| bond | radicals formed | bond dissociation enthalpy (eV) |
| --- | --- | --- |
| C-O | [CH2]c1c(N)cccc1N + hydroxyl radical ([OH]) | 3.488 |
| C-H | Nc1cccc(N)c1[CH]O + hydrogen atom ([H]) | 3.579 |
| N-H | [NH]c1cccc(N)c1CO + hydrogen atom ([H]) | 3.839 |
| C-C | Nc1[c]c(N)ccc1 + [CH2]O | 4.352 |
| C-N | amino radical ([NH2]) + Nc1ccc[c]c1CO | 4.389 |
| O-H | Nc1cccc(N)c1C[O] + hydrogen atom ([H]) | 4.490 |
| C-H | Nc1c[c]cc(N)c1CO + hydrogen atom ([H]) | 4.842 |
| C-H | Nc1[c]ccc(N)c1CO + hydrogen atom ([H]) | 4.912 |

CC(C)(C)c1ccc(S(C)(=O)=O)nn1

| bond | radicals formed | bond dissociation enthalpy (eV) |
| --- | --- | --- |
| C-S | CC(C)(C)c1ccc([S](=O)=O)nn1 + methyl radical ([CH3]) | 3.212 |
| C-C | methyl radical ([CH3]) + C[C](C)c1ccc(S(C)(=O)=O)nn1 | 3.288 |
| C-S | CC(C)(C)c1cc[c]nn1 + C[S](=O)=O | 3.356 |
| C-C | tert-butyl radical (C[C](C)C) + CS(=O)(=O)c1cc[c]nn1 | 4.301 |
| C-H | [CH2]C(C)(C)c1ccc(S(C)(=O)=O)nn1 + hydrogen atom ([H]) | 4.443 |
| C-H | [CH2]S(=O)(=O)c1ccc(C(C)(C)C)nn1 + hydrogen atom ([H]) | 4.545 |
| C-H | CC(C)(C)c1[c]cc(S(C)(=O)=O)nn1 + hydrogen atom ([H]) | 4.806 |
| C-H | CC(C)(C)c1c[c]c(S(C)(=O)=O)nn1 + hydrogen atom ([H]) | 4.935 |

O=C1OC([N+](=O)[O-])CC1C1CC1

| bond | radicals formed | bond dissociation enthalpy (eV) |
| --- | --- | --- |
| C-N | O=C1O[CH]CC1C1CC1 + O=[N+][O-] | 2.570 |
| C-H | O=C1OC([N+](=O)[O-])C[C]1C1CC1 + hydrogen atom ([H]) | 3.824 |
| C-C | O=C1[CH]CC([N+](=O)[O-])O1 + [CH]1CC1 | 4.107 |
| C-H | O=C1O[C]([N+](=O)[O-])CC1C1CC1 + hydrogen atom ([H]) | 4.185 |
| C-H | O=C1OC([N+](=O)[O-])[CH]C1C1CC1 + hydrogen atom ([H]) | 4.350 |
| C-H | O=C1OC([N+](=O)[O-])CC1[C]1CC1 + hydrogen atom ([H]) | 4.603 |
| C-H | O=C1OC([N+](=O)[O-])CC1C1[CH]C1 + hydrogen atom ([H]) | 4.725 |

CCCC(=O)c1cccc(S(C)(=O)=O)c1

| bond | radicals formed | bond dissociation enthalpy (eV) |
| --- | --- | --- |
| C-S | CCCC(=O)c1cccc([S](=O)=O)c1 + methyl radical ([CH3]) | 3.120 |
| C-S | CCCC(=O)c1c[c]ccc1 + C[S](=O)=O | 3.586 |
| C-C | ethyl radical ([CH2]C) + [CH2]C(=O)c1cccc(S(C)(=O)=O)c1 | 3.626 |
| C-C | [CH2]CC + CS(=O)(=O)c1cccc([C]=O)c1 | 3.716 |
| C-C | methyl radical ([CH3]) + [CH2]CC(=O)c1cccc(S(C)(=O)=O)c1 | 3.892 |
| C-H | CC[CH]C(=O)c1cccc(S(C)(=O)=O)c1 + hydrogen atom ([H]) | 3.974 |
| C-C | CCC[C]=O + CS(=O)(=O)c1c[c]ccc1 | 4.252 |
| C-H | C[CH]CC(=O)c1cccc(S(C)(=O)=O)c1 + hydrogen atom ([H]) | 4.290 |
| C-H | [CH2]CCC(=O)c1cccc(S(C)(=O)=O)c1 + hydrogen atom ([H]) | 4.403 |
| C-H | [CH2]S(=O)(=O)c1cccc(C(=O)CCC)c1 + hydrogen atom ([H]) | 4.524 |
| C-H | CCCC(=O)c1[c]ccc(S(C)(=O)=O)c1 + hydrogen atom ([H]) | 4.894 |
| C-H | CCCC(=O)c1c[c]cc(S(C)(=O)=O)c1 + hydrogen atom ([H]) | 4.910 |
| C-H | CCCC(=O)c1[c]c(S(C)(=O)=O)ccc1 + hydrogen atom ([H]) | 4.920 |
| C-H | CCCC(=O)c1cc[c]c(S(C)(=O)=O)c1 + hydrogen atom ([H]) | 4.965 |

O=C(O)c1cnc([N+](=O)[O-])cn1

| bond | radicals formed | bond dissociation enthalpy (eV) |
| --- | --- | --- |
| C-N | O=C(O)c1cn[c]cn1 + O=[N+][O-] | 2.727 |
| C-C | O=[C]O + O=[N+]([O-])c1cn[c]cn1 | 4.334 |
| C-H | O=C(O)c1cnc([N+](=O)[O-])[c]n1 + hydrogen atom ([H]) | 4.829 |
| C-H | O=C(O)c1[c]nc([N+](=O)[O-])cn1 + hydrogen atom ([H]) | 4.846 |
| C-O | O=[C]c1cnc([N+](=O)[O-])cn1 + hydroxyl radical ([OH]) | 4.847 |
| O-H | [O]C(=O)c1cnc([N+](=O)[O-])cn1 + hydrogen atom ([H]) | 4.892 |